Isomers (computed, gas phase, 298.15 K, machine-learned potential, ±0.9 kJ/mol)

C7H13N

isomer           ΔH relative to the lowest isomer listed (kJ/mol)
C/C(=C\N)C1CCC1  0.0
C/C(=C/N)C1CCC1  2.7

C11H18OS

isomer                                 ΔH relative to the lowest isomer listed (kJ/mol)
C=C[C@H](C[C@H](C=C)C1CC1)[S@@](C)=O   0.0
C=C[C@@H](C[C@H](C=C)[S@](C)=O)C1CC1   0.7
C=C[C@@H](C[C@H](C=C)[S@@](C)=O)C1CC1  1.7
C=C[C@H](C[C@H](C=C)C1CC1)[S@](C)=O    3.2

C2H6O2S

isomer        ΔH relative to the lowest isomer listed (kJ/mol)
CC(O)(O)S     0.0
OC(O)CS       2.8
OC[C@@H](O)S  37.4
CO[C@@H](O)S  63.7
OCOCS         64.4
C[S@@](=O)CO  100.6
OOCCS         285.6
CSCOO         288.0

C7H12S

isomer               ΔH relative to the lowest isomer listed (kJ/mol)
C=C[C@@H](C)S/C=C\C  0.0
C=C[C@@H](C)S/C=C/C  1.3